Geometry and vibrations of C/N=C(\F)Cc1ccc(OC)cc1, C10H12FNO, calculated (isolated molecules, Å, at the energy minimum)

Frequencies (harmonic, cm-1): 18, 38, 54, 70, 94, 158, 207, 237, 265, 278, 331, 359, 392, 423, 448, 520, 540, 601, 646, 691, 730, 784, 817, 828, 846, 866, 931, 949, 979, 1032, 1054, 1083, 1127, 1135, 1142, 1183, 1194, 1198, 1213, 1226, 1254, 1288, 1336, 1338, 1362, 1446, 1456, 1476, 1480, 1507, 1507, 1511, 1518, 1555, 1632, 1666, 1794, 3021, 3048, 3067, 3089, 3123, 3132, 3134, 3159, 3177, 3178, 3206, 3220
Zero-point energy: 127.8 kcal/mol
Entropy at 298.15 K (vibrations below 60 cm^-1 counted as 60): 475.3 J/(mol K)
Rotational constants (GHz): 2.066, 0.346, 0.333

25
C10H12FNO
C 0.273 -2.041 -0.781
F 0.723 -0.759 -2.708
H 2.884 -0.706 -3.525
C 0.575 -0.433 1.135
H -2.661 3.345 1.255
C 1.288 -1.565 -1.766
C -2.629 2.917 2.258
H -2.067 -0.638 -0.958
H -2.697 3.712 2.993
H 1.533 -0.897 1.328
H 3.957 -2.084 -3.201
C 3.396 -1.270 -2.748
C -0.220 -0.908 0.087
C -1.877 0.778 0.636
O -1.395 2.269 2.498
H -2.831 1.234 0.423
C 0.157 0.624 1.922
H 0.767 0.996 2.733
C -1.073 1.237 1.674
N 2.508 -1.831 -1.743
H -0.561 -2.482 -1.327
H 4.111 -0.620 -2.247
C -1.439 -0.291 -0.147
H -3.467 2.230 2.387
H 0.744 -2.814 -0.180